Geometry and vibrations, calculated (isolated molecules, Å, at the energy minimum)

**CP(C)C[C@@H](N=O)c1ccc(C(F)(F)F)cc1, C11H13F3NOP**

30
C11H13F3NOP
C 0.298 -0.041 -2.011
H 1.564 -1.488 -1.014
H 2.354 -0.565 -2.297
N -0.115 -1.092 -3.000
F -2.926 0.604 3.412
C 1.652 -0.495 -1.463
O 0.043 -0.749 -4.144
H 3.997 -1.128 0.043
C -3.577 0.411 2.254
H 0.408 0.902 -2.548
H -2.514 2.400 0.775
C 4.051 -0.056 -0.152
C -1.245 -1.083 -0.314
H 4.613 0.420 0.651
H -2.554 -1.860 1.198
H 2.262 0.545 2.148
C -2.156 1.427 0.470
C -0.759 0.061 -0.950
H -0.862 2.200 -1.055
H 4.590 0.111 -1.084
C -2.176 -0.974 0.709
C 1.703 0.082 1.334
C -1.231 1.312 -0.560
F -4.408 1.447 2.101
H 1.793 -1.002 1.416
H 0.657 0.363 1.443
P 2.384 0.708 -0.253
C -2.624 0.282 1.104
H -0.895 -2.058 -0.622
F -4.327 -0.684 2.409

Frequencies (harmonic, cm-1): 7, 27, 41, 54, 67, 89, 108, 137, 169, 199, 208, 222, 236, 252, 277, 293, 327, 345, 398, 410, 434, 468, 502, 540, 586, 614, 643, 663, 683, 721, 733, 752, 768, 797, 832, 846, 858, 867, 903, 942, 966, 972, 984, 995, 1036, 1042, 1091, 1125, 1162, 1178, 1206, 1209, 1222, 1228, 1305, 1318, 1327, 1334, 1342, 1358, 1378, 1450, 1456, 1466, 1468, 1477, 1482, 1558, 1592, 1629, 1669, 3021, 3025, 3027, 3067, 3084, 3112, 3114, 3129, 3134, 3189, 3196, 3211, 3214
Zero-point energy: 590 kJ/mol
Entropy at 298.15 K (vibrations below 60 cm^-1 counted as 60): 568.6 J/(mol K)
Rotational constants (GHz): 0.675, 0.221, 0.186

**CP(C)C[C@@H](N=O)c1ccc(F)cc1, C10H13FNOP**

27
C10H13FNOP
H -0.077 0.667 2.297
H 3.472 0.598 -2.383
H 0.272 2.206 -0.793
H -0.303 1.918 -2.447
H 0.978 -2.225 0.125
H -1.290 -2.355 -0.479
H -1.013 1.020 -1.104
F -4.434 0.283 1.326
C -2.176 0.558 1.902
C -0.087 1.445 -1.488
C -0.855 0.161 1.744
H 2.348 1.655 -3.236
N 1.551 -1.474 2.012
C 0.909 -1.280 0.668
C -2.866 -1.149 0.327
O 2.171 -2.504 2.097
H 1.734 0.718 0.553
H -2.451 1.365 2.565
H 2.759 1.992 -1.544
C -3.156 -0.103 1.183
C 2.571 1.200 -2.271
H 2.770 -0.551 -0.109
H -3.663 -1.641 -0.210
C 1.735 -0.204 -0.036
C -1.539 -1.541 0.188
C -0.524 -0.887 0.882
P 1.165 0.130 -1.768

Frequencies (harmonic, cm-1): 30, 47, 54, 65, 104, 140, 168, 188, 203, 231, 248, 282, 292, 321, 376, 402, 421, 447, 487, 545, 592, 643, 679, 718, 731, 734, 762, 816, 832, 838, 847, 867, 902, 938, 956, 970, 977, 980, 1034, 1045, 1111, 1162, 1178, 1220, 1228, 1268, 1305, 1318, 1319, 1324, 1333, 1375, 1450, 1456, 1466, 1468, 1477, 1482, 1551, 1590, 1643, 1659, 3020, 3024, 3026, 3066, 3081, 3110, 3113, 3129, 3134, 3188, 3195, 3217, 3218
Zero-point energy: 555 kJ/mol
Entropy at 298.15 K (vibrations below 60 cm^-1 counted as 60): 512.3 J/(mol K)
Rotational constants (GHz): 0.791, 0.411, 0.308

**CS(=O)(=O)[C@@H](CC=O)N=O, C4H7NO4S**

17
C4H7NO4S
H -0.910 0.525 0.759
O 1.240 -0.050 -1.924
C 0.061 -1.384 2.096
O -0.499 -1.618 -1.102
C 0.110 0.427 0.376
H -2.200 0.531 -1.548
H 1.532 0.130 1.935
N 0.601 1.835 0.188
H 1.640 -1.083 0.682
H 0.571 -2.247 2.550
H -0.946 1.732 -2.028
C -1.253 0.690 -2.055
H -1.303 0.330 -3.080
S -0.013 -0.283 -1.272
O -1.109 -1.178 2.303
C 0.932 -0.484 1.256
O 1.547 2.126 0.866

Frequencies (harmonic, cm-1): 37, 54, 81, 108, 183, 193, 202, 231, 278, 316, 324, 376, 500, 533, 627, 662, 717, 782, 807, 858, 952, 980, 982, 1056, 1126, 1176, 1191, 1230, 1263, 1354, 1374, 1390, 1416, 1460, 1465, 1466, 1609, 1781, 2974, 3042, 3060, 3063, 3097, 3169, 3181
Zero-point energy: 315 kJ/mol
Entropy at 298.15 K (vibrations below 60 cm^-1 counted as 60): 437.7 J/(mol K)
Rotational constants (GHz): 1.433, 1.075, 0.772

**CS(=O)(=O)[C@@H](CCCl)N=O, C4H8ClNO3S**

18
C4H8ClNO3S
H 2.332 -1.817 0.236
H 1.441 -3.279 -0.269
H -0.433 2.828 0.612
H 0.315 0.334 -1.147
C -1.243 2.330 0.086
O -1.063 -2.065 -0.627
C 1.520 -2.199 -0.374
C -1.234 0.833 0.324
H -2.189 2.761 0.399
O 2.226 0.850 0.145
H 1.639 -1.926 -1.418
C 0.082 0.200 -0.090
S -0.018 -1.575 0.221
H -2.044 0.357 -0.225
N 1.183 0.767 0.747
H -1.388 0.651 1.390
Cl -1.048 2.717 -1.647
O -0.077 -1.770 1.637

Frequencies (harmonic, cm-1): 34, 38, 69, 107, 152, 185, 208, 236, 271, 298, 337, 386, 437, 498, 533, 573, 692, 743, 777, 836, 906, 973, 976, 1005, 1048, 1114, 1186, 1196, 1199, 1256, 1308, 1349, 1358, 1390, 1395, 1458, 1462, 1478, 1500, 1577, 3060, 3066, 3091, 3096, 3125, 3160, 3170, 3186
Zero-point energy: 344 kJ/mol
Entropy at 298.15 K (vibrations below 60 cm^-1 counted as 60): 449.1 J/(mol K)
Rotational constants (GHz): 1.614, 0.608, 0.540